Geometry, computed (gas phase, Å, at the energy minimum)

39
C12H19NO5S2
O -2.9048 -0.4680 -0.8234
C 0.3143 0.6612 -1.5560
H 3.7012 1.2188 -2.8329
H 0.5093 -0.6148 5.0178
H 1.7708 -1.8503 4.7847
C 0.8513 -1.4380 4.3812
H -2.0160 -0.9963 4.4190
H 0.9281 -1.5468 0.0730
H -0.0222 2.8957 -4.1751
O 1.1267 -0.9800 3.0835
H -2.0052 -0.2750 2.1475
H 2.7512 2.1856 -1.7045
O -1.9170 1.2843 -0.0202
H -0.0270 0.7253 3.0898
C -0.5460 -0.4297 -0.9270
H -1.8082 -2.1635 0.6509
H 0.5138 3.2361 -2.5414
C -1.6874 -1.7229 3.6740
C 0.0401 -0.9946 0.3811
C 2.6868 1.4859 -2.5402
H 1.9020 1.3804 -4.5279
O -0.7810 -1.4561 -1.8209
C 0.0685 -0.2118 2.5349
S -0.3899 -2.7495 4.4013
C 0.4881 2.4619 -3.3144
H -0.4001 -2.7818 1.5194
S 1.9404 -0.0522 -1.9544
H -2.5297 -2.3781 3.4573
C -0.9139 -1.8779 1.2007
N -1.9085 0.2023 -0.5712
C 1.9158 2.0934 -3.7013
H 2.4409 2.9868 -4.0468
H 0.4692 1.4217 -0.7898
C -1.2324 -1.0015 2.4119
H -0.4076 0.5071 -3.5662
O 0.4262 0.0890 1.2281
C -0.3233 1.2765 -2.7979
H -1.3315 1.6235 -2.5588
H -1.6931 -1.7468 -1.6859
SMILES: O=[N+]([O-])[C@](O)([C@@H]1C[C@H]2CSCO[C@H]2O1)[C@@H]1CCCCS1